# Bond lengths and angles of CN(C)/C=C/c1cccc(CCl)c1, calculated (gas phase, atoms numbered as in the SMILES, hydrogens last)

bond: length (Å)
- C1-N2: 1.449
- N2-C3: 1.444
- N2-C4: 1.378
- C4=C5: 1.348
- C5-C6: 1.463
- C6:C7: 1.401
- C7:C8: 1.388
- C8:C9: 1.390
- C9:C10: 1.393
- C10-C11: 1.493
- C11-Cl12: 1.801
- C10:C13: 1.391
- C13:C6: 1.399

angle: value (degrees)
- C1-N2-C3: 114.5
- C1-N2-C4: 115.9
- C3-N2-C4: 117.2
- N2-C4-C5: 126.8
- C4-C5-C6: 123.7
- C5-C6-C7: 119.3
- C5-C6-C13: 122.9
- C7-C6-C13: 117.8
- C6-C7-C8: 121.2
- C7-C8-C9: 120.2
- C8-C9-C10: 119.6
- C9-C10-C11: 120.3
- C9-C10-C13: 119.8
- C11-C10-C13: 119.9